**Spiral of single atoms of H and O, H14O15, computed**

Start (Å):
O (-0.16, 0.48, 0.03); H (-1.02, -0.13, -0.09); O (-0.64, -1.01, -0.06); H (0.03, -1.52, 0.04); O (0.98, -1.32, -0.02); H (1.67, -0.65, -0.01); O (1.99, 0.33, 0.00); H (1.58, 1.36, 0.02); O (0.89, 1.90, 0.00); H (-0.05, 2.36, 0.01); O (-0.98, 2.22, -0.02); H (-1.84, 1.99, 0.06); O (-2.47, 1.15, -0.08); H (-2.87, 0.07, -0.06); O (-2.95, -0.75, 0.13); H (-2.50, -1.74, -0.03); O (-1.97, -2.39, -0.00); H (-1.17, -3.05, 0.05); O (-0.15, -3.28, -0.02); H (0.78, -3.28, 0.06); O (1.89, -3.00, -0.10); H (2.62, -2.44, 0.04); O (3.31, -1.79, -0.07); H (3.70, -0.74, 0.11); O (3.94, 0.26, -0.03); H (3.74, 1.06, -0.02); O (3.43, 2.06, -0.03); H (2.92, 2.86, -0.02); O (2.13, 3.61, -0.12)

Relaxed: 2 H2O2, 2 HO2, H2O (water) and 6 HO
Energy released: 4414 kJ/mol, ±2%

Relaxed positions (Å):
O -0.46 0.16 -0.65
H -1.39 -1.42 -1.09
O -0.52 -0.95 -1.38
H 1.09 -1.71 -1.31
O 1.98 -2.00 -1.04
H 2.67 -0.46 -0.68
O 2.98 0.46 -0.49
H 1.83 1.57 -0.10
O 1.29 2.38 0.10
H -0.55 2.97 -0.06
O -1.43 3.38 -0.17
H -2.96 2.36 -0.02
O -3.82 1.89 0.01
H -3.92 0.28 0.83
O -3.96 -0.63 1.20
H -3.08 -1.76 0.07
O -2.53 -2.23 -0.57
H -2.12 -2.98 -0.10
O -0.69 -4.14 0.53
H 0.17 -3.70 0.40
O 1.65 -2.55 0.27
H 2.55 -2.70 0.61
O 4.28 -2.48 1.08
H 4.33 -1.51 0.93
O 3.85 0.25 0.65
H 4.46 1.01 0.50
O 4.94 2.69 0.07
H 4.03 3.04 0.01
O 2.15 3.38 0.16

Heated to 2200 K, 1.5 ps at each temperature: 2 H2O3, 3 H2O2, H2O (water) and 2 HO